# Acidities of O=C(O)c1cccc(NCC2CC2)c1 (computed, gas phase, 298.15 K, machine-learned potential, ±0.6 kcal/mol)

{"ion_formed": "O=C([O-])c1cccc(NCC2CC2)c1", "atom": "O", "deprotonation_enthalpy_kcal_per_mol": 342.1}
{"ion_formed": "O=C(O)c1cccc([N-]CC2CC2)c1", "atom": "N", "deprotonation_enthalpy_kcal_per_mol": 356.6}